Calculated dissociation curves (gas phase, molecules kept rigid in the shapes that they have in contact, zero with the same shapes far apart, machine-learned potential, ±0.4 kJ/mol):

C[C@@H](O)[C@@H](O)F and toluene, Cc1ccccc1, H···C:

{"distance_angstrom": 2.14, "interaction_energy_kj_per_mol": -15}
{"distance_angstrom": 2.34, "interaction_energy_kj_per_mol": -24}
{"distance_angstrom": 2.54, "interaction_energy_kj_per_mol": -26}
{"distance_angstrom": 2.74, "interaction_energy_kj_per_mol": -25}
{"distance_angstrom": 2.94, "interaction_energy_kj_per_mol": -22}
{"distance_angstrom": 3.24, "interaction_energy_kj_per_mol": -18}
{"distance_angstrom": 3.54, "interaction_energy_kj_per_mol": -14}
{"distance_angstrom": 4.04, "interaction_energy_kj_per_mol": -9}
{"distance_angstrom": 4.54, "interaction_energy_kj_per_mol": -6}
{"distance_angstrom": 5.54, "interaction_energy_kj_per_mol": -2}
{"distance_angstrom": 6.54, "interaction_energy_kj_per_mol": -1}
{"distance_angstrom": 8.54, "interaction_energy_kj_per_mol": 0}

COCC(=O)O and formaldehyde, C=O, H···O:

{"distance_angstrom": 1.38, "interaction_energy_kj_per_mol": -9}
{"distance_angstrom": 1.58, "interaction_energy_kj_per_mol": -37}
{"distance_angstrom": 1.78, "interaction_energy_kj_per_mol": -43}
{"distance_angstrom": 1.98, "interaction_energy_kj_per_mol": -40}
{"distance_angstrom": 2.18, "interaction_energy_kj_per_mol": -34}
{"distance_angstrom": 2.48, "interaction_energy_kj_per_mol": -25}
{"distance_angstrom": 2.78, "interaction_energy_kj_per_mol": -18}
{"distance_angstrom": 3.28, "interaction_energy_kj_per_mol": -11}
{"distance_angstrom": 3.78, "interaction_energy_kj_per_mol": -7}
{"distance_angstrom": 4.78, "interaction_energy_kj_per_mol": -3}
{"distance_angstrom": 5.78, "interaction_energy_kj_per_mol": -2}
{"distance_angstrom": 7.78, "interaction_energy_kj_per_mol": -1}

C[P@@H]C(C)=O and dimethyl sulfide, CSC, C···S:

{"distance_angstrom": 3.15, "interaction_energy_kj_per_mol": -13}
{"distance_angstrom": 3.35, "interaction_energy_kj_per_mol": -21}
{"distance_angstrom": 3.55, "interaction_energy_kj_per_mol": -23}
{"distance_angstrom": 3.75, "interaction_energy_kj_per_mol": -22}
{"distance_angstrom": 3.95, "interaction_energy_kj_per_mol": -20}
{"distance_angstrom": 4.25, "interaction_energy_kj_per_mol": -16}
{"distance_angstrom": 4.55, "interaction_energy_kj_per_mol": -12}
{"distance_angstrom": 5.05, "interaction_energy_kj_per_mol": -7}
{"distance_angstrom": 5.55, "interaction_energy_kj_per_mol": -5}
{"distance_angstrom": 6.55, "interaction_energy_kj_per_mol": -2}
{"distance_angstrom": 7.55, "interaction_energy_kj_per_mol": -1}
{"distance_angstrom": 9.55, "interaction_energy_kj_per_mol": 0}